## Enthalpies of isomers, calculated (gas phase, 298.15 K)

### C3H4ClNO5 (±1.9 kJ/mol)

isomer: enthalpy above the lowest of these (kJ/mol)
O=C(OC[N+](=O)[O-])[C@@H](O)Cl: 0
O=C(CCCl)OO[N+](=O)[O-]: 312

### C17H25N3O2S (±4 kJ/mol)

CCO[C@@]12CCC[C@]1(N)CCN[C@@H]2Sc1ccc(C(N)=O)cc1: 0
N[C@@H](c1ccccc1)S(=O)(=O)N[C@H]1C[C@@H]2C[C@@H]3CC[C@@H]3C[C@@H]2N1: 97
O=S(=O)(c1ccncn1)[C@@H]1CCC[C@@H]2CCC[C@@H]3CNCC[C@@]231: 99
COC(=O)[C@@H]1SC[C@@H](CCCc2cnncn2)C[C@@H]2CCC[C@H]21: 118
Cc1nccn1C#C[C@@H]1CCC[C@@H]2CC[C@H](C)N[C@@]21S(C)(=O)=O: 202
O=C(Nc1oncc1S[C@@H]1CCN[C@@H]2C[C@@H]2C1)C1CCCCC1: 210

### C5H9NO3S (±1.9 kJ/mol)

CS(=O)(=O)C[C@@H](O)CC#N: 0
C=CCN(C(=O)O)[S@@](C)=O: 24
C[S@@](=O)C[C@](O)(C#N)CO: 68
CC(=O)N1C[C@@H]1S(C)(=O)=O: 77

### C6H8O2 (±0.8 kJ/mol)

C#CCCO/C=C\O: 0
C#CCCO/C=C/O: 18

### C16H28O3Si (±1.3 kJ/mol)

COC(=O)[C@@H]1CC[C@@H]2C[C@H]3OC[C@H]([Si](C)(C)C)[C@@]3(C)[C@@H]21: 0
COC(=O)[C@@H]1CC[C@@H]2C[C@@H]3OC[C@@H]([Si](C)(C)C)[C@]3(C)[C@H]21: 10
COC(=O)[C@@H]1CC[C@@H]2C[C@@H]3OC[C@H]([Si](C)(C)C)[C@@]3(C)[C@@H]21: 54
COC(=O)[C@@H]1CC[C@@H]2C[C@H]3OC[C@@H]([Si](C)(C)C)[C@]3(C)[C@H]21: 75

### C8H9N (±0.8 kJ/mol)

CC#C[C@@H]1C[C@@H]1CC#N: 0
CC#C[C@@H]1C[C@H]1CC#N: 1

### C11H21N3 (±3 kJ/mol)

C1CN[C@@H]2NCC[C@H]3NCCC[C@@]23C1: 0
C1CC[C@@H]2N[C@@H]3CCNC[C@@H]3[C@@H]2NC1: 39
C1C[C@@H]2[C@@H]3CNCN[C@H]3CCN[C@@H]2C1: 45
C1C[C@@H]2[C@@H]3CCN[C@@H]3CN[C@H]2CCN1: 59
C=C[C@@]1(/C=C\N)C[C@@H](N)[C@@H](C(C)C)N1: 92
C[C@@H]1CCCC[C@H]1/N=N/[C@@H]1CCNC1: 98

### C11H10F2O (±1 kJ/mol)

C=C(/C=C/Oc1ccccc1)C(F)F: 0
C=C(/C=C\Oc1ccccc1)C(F)F: 3